Bond dissociation enthalpy by substituent, computed (isolated molecules, 298.15 K, ±0.4 kcal/mol)

| substituent | molecule | product | bond dissociation enthalpy (kcal/mol) |
| --- | --- | --- | --- |
| methylthio | CSC(C)CC(C)(C)C | [CH2]C(CC(C)(C)C)SC + [H] | 100.1 |
| chloro | CC(Cl)CC(C)(C)C | [CH2]C(Cl)CC(C)(C)C + [H] | 100.8 |
| H | CCCC(C)(C)C | [CH2]CCC(C)(C)C + [H] | 101.4 |
| acetamido | CC(=O)NC(C)CC(C)(C)C | [CH2]C(CC(C)(C)C)NC(C)=O + [H] | 101.8 |
| azidocarbonyl | CC(CC(C)(C)C)C(=O)N=[N+]=[N-] | [CH2]C(CC(C)(C)C)C(=O)N=[N+]=[N-] + [H] | 102.2 |
| carboxy | CC(CC(C)(C)C)C(=O)O | [CH2]C(CC(C)(C)C)C(=O)O + [H] | 102.3 |
| ethynyl | C#CC(C)CC(C)(C)C | C#CC([CH2])CC(C)(C)C + [H] | 102.6 |
| acetoxy | CC(=O)OC(C)CC(C)(C)C | [CH2]C(CC(C)(C)C)OC(C)=O + [H] | 103.1 |